Computed bonds broken and formed (isolated molecules, 298.15 K, bond dissociation enthalpies in kJ/mol, ±2 kJ/mol)

COC(=O)CC(C)CC(C)=O + ClCl → Cl + COC(=O)CC(C)C(Cl)C(C)=O
Broken: H-C in COC(=O)CC(C)CC(C)=O 392.5, Cl-Cl in ClCl 242.0
Formed: H-Cl in Cl 431.1, C-Cl in COC(=O)CC(C)C(Cl)C(C)=O 317.5
ΔH = 634.5 - 748.6 = -114.1 kJ/mol